## Proton affinities, calculated (isolated molecules, 298.15 K, ±3 kJ/mol)

### O=[N+]([O-])c1cccc(S(=O)(=O)NCC(F)(F)F)c1

ion formed: atom | proton affinity (kJ/mol)
- O=[N+]([O-])c1cccc(S(=O)(=[OH+])NCC(F)(F)F)c1: O | 777

### COc1ccncc1C(C)(C)C

- COc1cc[nH+]cc1C(C)(C)C: N | 982
- C[OH+]c1ccncc1C(C)(C)C: O | 771